Geometry (calculated, gas phase, Å, at the energy minimum)

24
C9H14O
H 0.6289 2.4837 2.6061
C 1.3749 -1.5962 -1.6758
H 0.0265 -1.7343 0.7114
H -1.2616 -1.5119 -1.8809
H -0.1162 0.2879 3.4029
H 0.9285 0.4793 -1.1711
C -0.7734 -0.1552 2.6540
C -0.5344 -0.7531 -2.1720
H -0.7403 -1.2358 2.7741
C 0.0358 -0.7008 0.3711
C 0.6140 -1.3689 -2.9994
H -1.7874 0.1793 2.8778
H -1.0553 0.1199 -2.5554
O -0.5223 2.0530 -0.2531
H -1.1199 2.5842 2.7032
C -0.2727 2.6735 2.0231
H 0.3923 -2.2372 -3.6148
H 1.1424 -2.5769 -1.2575
C 0.4881 -0.5053 -1.0304
C -0.3644 0.2278 1.2578
H 2.4530 -1.4497 -1.6635
C -0.3974 1.6757 0.8970
H -0.2440 3.6751 1.6066
H 1.1049 -0.6139 -3.6114
SMILES: CC(=O)/C(C)=C\C1CCC1